Relaxed molecules: calculated positions (bohr); atoms in no particular order

atom,x (bohr),y (bohr),z (bohr)
H1,-1.353,-0.180,-3.825
F2,1.701,-6.166,-4.387
H3,1.041,7.743,-0.233
H4,2.104,-2.676,1.881
H5,0.649,4.052,-3.122
C6,0.278,3.828,-1.124
C7,-0.918,1.212,2.384
H8,-1.352,-4.076,-5.278
H9,-0.128,-5.157,1.913
C10,0.010,5.576,3.012
C11,-0.524,-4.979,-3.625
H12,-1.540,-0.582,3.132
C13,-0.399,1.447,-0.195
C14,0.502,5.903,0.466
C15,0.011,-3.100,-1.585
H16,-1.120,3.107,5.996
C17,-0.621,-0.676,-1.974
H18,-1.780,-6.469,-2.952
F19,0.214,7.570,4.568
C20,1.239,-4.149,0.743
H21,2.694,-5.499,0.198
C22,-0.712,3.269,4.005

Bonds of each atom but hydrogen, with their lengths:
F2: C11 2.634
C6: H5 2.044, C13 2.644, C14 2.624
C7: H12 2.041, C13 2.641, C22 2.627
C10: C14 2.614, F19 2.537, C22 2.613
C11: F2 2.634, H8 2.058, C15 2.825, H18 2.062
C13: C6 2.644, C7 2.641, C17 2.779
C14: H3 2.041, C6 2.624, C10 2.614
C15: C11 2.825, C17 2.535, C20 2.833
C17: H1 2.051, C13 2.779, C15 2.535
F19: C10 2.537
C20: H4 2.053, H9 2.062, C15 2.833, H21 2.058
C22: C7 2.627, C10 2.613, H16 2.039

Double bond: C15=C17
Aromatic bonds: C6:C13, C6:C14, C7:C13, C7:C22, C10:C14, C10:C22

SMILES: C/C(=C\c1ccc(F)cc1)CF

Atoms in the order of the SMILES: C20, C15, C17, C13, C7, C22, C10, F19, C14, C6, C11, F2

atom,x (bohr),y (bohr),z (bohr)
H1,-0.302,0.639,4.179
H2,6.166,1.391,-0.801
H3,-4.039,0.178,-1.807
C4,2.483,-3.669,-2.175
H5,2.685,-5.605,-2.783
C6,-0.097,-0.077,-0.995
C7,-2.798,3.709,-0.650
H8,-3.591,-1.874,2.326
H9,1.935,3.316,-0.093
C10,-2.704,0.952,-0.436
H11,-1.552,-3.718,-2.052
C12,-3.610,0.183,2.251
H13,-5.562,0.799,2.480
C14,2.082,1.354,-0.650
F15,6.893,-3.219,-2.202
N16,-2.137,1.158,4.331
C17,0.129,-2.590,-1.763
N18,-2.860,5.894,-0.684
C19,4.610,-2.194,-1.803
C20,4.459,0.303,-1.050
H21,-2.196,3.068,4.378

Bonds of each atom but hydrogen, with their lengths:
C4: H5 2.039, C17 2.622, C19 2.615
C6: C10 2.858, C14 2.630, C17 2.637
C7: C10 2.767, N18 2.186
C10: H3 2.064, C6 2.858, C7 2.767, C12 2.938
C12: H8 2.058, C10 2.938, H13 2.060, N16 2.729
C14: C6 2.630, H9 2.045, C20 2.630
F15: C19 2.534
N16: H1 1.913, C12 2.729, H21 1.911
C17: C4 2.622, C6 2.637, H11 2.045
N18: C7 2.186
C19: C4 2.615, F15 2.534, C20 2.612
C20: H2 2.040, C14 2.630, C19 2.612

Triple bond: C7#N18
Aromatic bonds: C4:C17, C4:C19, C6:C14, C6:C17, C14:C20, C19:C20

SMILES: N#C[C@H](CN)c1ccc(F)cc1

Atoms in the order of the SMILES: N18, C7, C10, C12, N16, C6, C14, C20, C19, F15, C4, C17

atom,x (bohr),y (bohr),z (bohr)
C1,3.376,-0.446,-0.429
H2,0.093,-2.030,3.804
H3,0.424,3.302,-5.945
C4,3.814,-0.112,-7.429
C5,-3.310,-0.711,2.187
H6,-2.817,-1.052,0.219
H7,-1.536,0.160,5.709
C8,1.243,2.258,-4.395
H9,4.213,-1.499,1.114
C10,0.708,1.867,2.760
F11,-3.433,-5.080,2.753
N12,4.422,-0.533,-9.491
H13,-0.901,4.171,-1.546
C14,0.510,2.741,-1.923
C15,4.125,-0.952,-2.886
C16,3.053,0.404,-4.881
H17,-0.312,3.653,2.859
H18,-6.617,-3.178,2.077
Cl19,-5.346,1.984,2.190
H20,5.530,-2.381,-3.276
F21,-5.348,-2.776,5.587
C22,-4.841,-2.957,3.089
H23,2.353,2.032,3.992
C24,-0.967,-0.260,3.775
C25,1.561,1.400,0.089

Bonds of each atom but hydrogen, with their lengths:
C1: H9 2.047, C15 2.618, C25 2.640
C4: N12 2.191, C16 2.709
C5: H6 2.057, Cl19 3.378, C22 2.864, C24 2.866
C8: H3 2.040, C14 2.623, C16 2.636
C10: H17 2.059, H23 2.062, C24 2.891, C25 2.843
F11: C22 2.570
N12: C4 2.191
C14: C8 2.623, H13 2.044, C25 2.636
C15: C1 2.618, C16 2.640, H20 2.042
C16: C4 2.709, C8 2.636, C15 2.640
Cl19: C5 3.378
F21: C22 2.555
C22: C5 2.864, F11 2.570, H18 2.056, F21 2.555
C24: H2 2.063, C5 2.866, H7 2.059, C10 2.891
C25: C1 2.640, C10 2.843, C14 2.636

Triple bond: C4#N12
Aromatic bonds: C1:C15, C1:C25, C8:C14, C8:C16, C14:C25, C15:C16

SMILES: N#Cc1ccc(CC[C@H](Cl)C(F)F)cc1

Atoms in the order of the SMILES: N12, C4, C16, C8, C14, C25, C10, C24, C5, Cl19, C22, F21, F11, C1, C15

atom,x (bohr),y (bohr),z (bohr)
H1,5.420,0.297,3.393
C2,2.532,-3.068,-0.815
H3,1.656,2.259,-4.501
H4,3.564,-2.383,-2.464
H5,3.833,-4.223,0.294
C6,4.147,1.479,2.284
O7,-3.421,-2.745,-1.417
H8,-2.112,-2.655,3.368
C9,-0.547,-1.433,3.917
H10,3.560,3.058,3.475
H11,0.994,-4.261,-1.471
O12,-3.320,1.338,-6.369
H13,5.236,2.251,0.710
H14,0.640,-2.488,5.233
C15,-2.358,1.632,-4.342
O16,-6.545,-0.704,0.289
N17,-4.539,-0.806,-0.841
N18,0.025,2.136,-3.528
H19,-1.316,0.181,4.944
C20,-3.335,1.610,-1.573
H21,-4.630,3.113,-1.064
Si22,1.376,-0.397,1.156
H23,-0.333,3.832,0.113
C24,-0.535,1.982,-0.786

Bonds of each atom but hydrogen, with their lengths:
C2: H4 2.062, H5 2.063, H11 2.054, Si22 3.515
C6: H1 2.061, H10 2.063, H13 2.064, Si22 3.531
O7: N17 2.311
C9: H8 2.060, H14 2.062, H19 2.062, Si22 3.521
O12: C15 2.263
C15: O12 2.263, N18 2.568, C20 2.936
O16: N17 2.305
N17: O7 2.311, O16 2.305, C20 2.797
N18: H3 1.903, C15 2.568, C24 2.803
C20: C15 2.936, N17 2.797, H21 2.048, C24 2.932
Si22: C2 3.515, C6 3.531, C9 3.521, C24 3.617
C24: N18 2.803, C20 2.932, Si22 3.617, H23 2.067

Double bonds: O12=C15, O16=N17

SMILES: C[Si](C)(C)[C@H]1NC(=O)[C@H]1[N+](=O)[O-]

Atoms in the order of the SMILES: C6, Si22, C9, C2, C24, N18, C15, O12, C20, N17, O16, O7

atom,x (bohr),y (bohr),z (bohr)
H1,0.749,-3.793,1.015
H2,-0.559,5.348,-0.219
H3,-3.008,-1.501,3.489
C4,-2.160,4.122,0.202
C5,-1.340,1.811,1.705
H6,-4.988,1.181,3.442
O7,0.787,-4.236,-4.091
H8,1.682,1.906,-3.457
N9,2.945,-3.871,-3.366
C10,1.768,0.561,-1.927
C11,-3.590,0.123,2.363
H12,-3.019,3.549,-1.582
C13,0.596,0.327,0.311
H14,-0.477,2.436,3.480
O15,4.784,-5.134,-3.966
H16,-3.548,5.215,1.258
H17,3.139,-2.080,2.671
H18,5.412,-1.524,-1.429
C19,1.939,-2.116,0.998
H20,-4.488,-0.577,0.647
C21,3.378,-1.745,-1.544

Bonds of each atom but hydrogen, with their lengths:
C4: H2 2.060, C5 2.876, H12 2.061, H16 2.058
C5: C4 2.876, C11 2.889, C13 2.810, H14 2.070
O7: N9 2.306
N9: O7 2.306, O15 2.310, C21 2.833
C10: H8 2.039, C13 2.537, C21 2.838
C11: H3 2.060, C5 2.889, H6 2.059, H20 2.059
C13: C5 2.810, C10 2.537, C19 2.871
O15: N9 2.310
C19: H1 2.056, C13 2.871, H17 2.059, C21 2.945
C21: N9 2.833, C10 2.838, H18 2.049, C19 2.945

Double bonds: O7=N9, C10=C13

SMILES: CC(C)C1=C[C@H]([N+](=O)[O-])C1

Atoms in the order of the SMILES: C4, C5, C11, C13, C10, C21, N9, O7, O15, C19

atom,x (bohr),y (bohr),z (bohr)
H1,-2.376,4.839,3.485
C2,-2.004,3.187,2.342
H3,2.283,2.556,-0.730
H4,-1.536,-2.468,2.071
H5,0.235,1.450,5.053
C6,-0.554,1.291,3.177
H7,-1.807,-4.057,-1.896
H8,1.545,-4.226,-1.928
O9,-3.127,3.298,0.053
H10,1.739,-1.943,2.309
H11,-2.489,1.836,-0.892
C12,2.226,0.780,-1.764
H13,2.163,1.185,-3.779
H14,-0.093,-2.685,-4.415
H15,3.961,-0.285,-1.352
C16,-0.052,-1.078,1.700
N17,-0.019,-0.642,-1.040
C18,-0.093,-3.035,-2.388

Bonds of each atom but hydrogen, with their lengths:
C2: H1 2.043, C6 2.529, O9 2.552
C6: C2 2.529, H5 2.041, C16 2.836
O9: C2 2.552, H11 1.854
C12: H3 2.056, H13 2.056, H15 2.077, N17 2.754
C16: H4 2.067, C6 2.836, H10 2.080, N17 2.775
N17: C12 2.754, C16 2.775, C18 2.748
C18: H7 2.055, H8 2.077, H14 2.057, N17 2.748

Double bond: C2=C6

SMILES: CN(C)C/C=C\O

Atoms in the order of the SMILES: C12, N17, C18, C16, C6, C2, O9